A distorted molecule, calculated positions (Å) and forces (eV/Å, ±0.009). Atoms in the order of the SMILES, hydrogens last

# OB(O)OCC(F)(F)F

Energy above the relaxed shape: 0.783 eV

atom,x (Å),y (Å),z (Å),Fx (eV/Å),Fy (eV/Å),Fz (eV/Å)
O1,-1.715,-2.094,-0.247,0.246,2.341,-6.760
B2,-0.782,-1.131,-0.544,-1.549,-0.481,-1.224
O3,-0.756,-0.576,-1.776,-0.659,-0.214,-1.326
O4,0.072,-0.678,0.356,-0.378,-1.654,2.502
C5,1.026,0.249,0.164,-0.685,2.423,-3.679
C6,0.597,1.534,0.864,3.528,-0.214,1.647
F7,1.530,2.520,0.693,-0.457,-0.672,-0.284
F8,0.588,1.333,2.221,-0.524,0.015,-0.908
F9,-0.525,1.985,0.474,-2.108,0.567,-0.469
H10,-1.681,-2.328,0.580,0.168,-2.150,6.991
H11,-1.435,-0.925,-2.385,0.679,0.277,0.697
H12,1.961,-0.076,0.487,1.474,-0.382,0.803
H13,1.075,0.452,-0.986,0.264,0.142,2.012